**Calculated bonds broken and formed (isolated molecules, 298.15 K, bond dissociation enthalpies in kcal/mol, ±0.5 kcal/mol)**

CSc1cc(N)n[nH]1 + hydrogen, [H][H] → Nc1cc[nH]n1 + methanethiol, CS; broken C-S in CSc1cc(N)n[nH]1 92.6, H-H in hydrogen, [H][H] 104.1; formed C-H in Nc1cc[nH]n1 119.0, S-H in methanethiol, CS 86.1; ΔH 196.7 - 205.1 = -8.4 kcal/mol

COC(=O)C1CC(S)CO1 + hydrogen, [H][H] → methanol, CO + O=CC1CC(S)CO1; broken O-C in COC(=O)C1CC(S)CO1 99.9, H-H in hydrogen, [H][H] 104.1; formed O-H in methanol, CO 104.7, C-H in O=CC1CC(S)CO1 90.3; ΔH 204.0 - 195.0 = 9.0 kcal/mol

CCCC(C)CC(=O)O + ammonia, N → CCCC(C)CN + formic acid, O=CO; broken C-C in CCCC(C)CC(=O)O 93.3, N-H in ammonia, N 107.2; formed C-N in CCCC(C)CN 85.4, C-H in formic acid, O=CO 98.4; ΔH 200.5 - 183.8 = 16.7 kcal/mol